Conformers of CC#CCSCP(C)C (computed, isolated molecules, atoms numbered as in the SMILES, hydrogens last, ±0.1 kcal/mol)

| conformer | shape | ΔE (kcal/mol) |
| --- | --- | --- |
| 1 | C3-C4-S5-C6 -61°; C4-S5-C6-P7 -70°; S5-C6-P7-C8 -76° | 0.00 |
| 2 | C3-C4-S5-C6 61°; C4-S5-C6-P7 -168°; S5-C6-P7-C8 56° | 0.77 |
| 3 | C3-C4-S5-C6 59°; C4-S5-C6-P7 -176°; S5-C6-P7-C8 52° | 0.83 |
| 4 | C3-C4-S5-C6 -179°; C4-S5-C6-P7 71°; S5-C6-P7-C8 176° | 1.39 |
| 5 | C3-C4-S5-C6 -60°; C4-S5-C6-P7 -172°; S5-C6-P7-C8 78° | 1.48 |